## Reaction enthalpies from bond strengths (computed, gas phase, 298.15 K, bond dissociation enthalpies in kcal/mol, machine-learned potential, ±0.5 kcal/mol)

Cc1ccc(C(C=O)C[N+](=O)[O-])cc1 + N → Cc1ccc(C(N)C[N+](=O)[O-])cc1 + C=O
Broken: C-C in Cc1ccc(C(C=O)C[N+](=O)[O-])cc1 71.3, N-H in N 107.2
Formed: C-N in Cc1ccc(C(N)C[N+](=O)[O-])cc1 75.4, C-H in C=O 88.1
ΔH = 178.5 - 163.5 = 15.0 kcal/mol

O=C1CC(Cl)C(=O)O1 + OO → O + O=C1CC(O)(Cl)C(=O)O1
Broken: H-C in O=C1CC(Cl)C(=O)O1 88.7, O-O in OO 50.1
Formed: H-O in O 118.6, C-O in O=C1CC(O)(Cl)C(=O)O1 88.7
ΔH = 138.8 - 207.3 = -68.5 kcal/mol

CC(=O)COC[N+](=O)[O-] + ClCl → CC(=O)Cl + O=[N+]([O-])COCCl
Broken: C-C in CC(=O)COC[N+](=O)[O-] 81.3, Cl-Cl in ClCl 57.8
Formed: C-Cl in CC(=O)Cl 84.2, C-Cl in O=[N+]([O-])COCCl 84.1
ΔH = 139.1 - 168.3 = -29.2 kcal/mol